Proton affinities, computed (isolated molecules, 298.15 K, ±0.5 kcal/mol)

**O=C(CC(F)F)OO[N+](=O)[O-]**

| ion formed | atom | proton affinity (kcal/mol) |
| --- | --- | --- |
| O=[N+]([O-])OOC(=[OH+])CC(F)F | O | 178.4 |

**Cc1cc2ccc(N)cc2o1**

| ion formed | atom | proton affinity (kcal/mol) |
| --- | --- | --- |
| Cc1cc2ccc([NH3+])cc2o1 | N | 214.4 |

**CC(=O)NCC1CO1**

| ion formed | atom | proton affinity (kcal/mol) |
| --- | --- | --- |
| CC(=[OH+])NCC1CO1 | O | 219.3 |